Calculated forces (eV/Å, ±0.009) and positions (Å), a distorted molecule. Atoms in the order of the SMILES, hydrogens last

O=C(/C=C(\O)[C@@H]1CO1)CC1CC1

Energy above the relaxed shape: 0.363 eV

atom Fx Fy Fz x y z
O1 -1.169 1.176 0.385 0.780 -0.720 -1.451
C2 1.873 -1.354 0.125 0.292 0.112 -0.643
C3 -1.067 0.427 -0.682 0.991 0.339 0.615
C4 1.815 -1.877 0.603 2.113 -0.324 0.889
O5 -0.759 1.499 0.788 2.701 -1.268 0.091
C6 2.646 0.423 -1.106 2.832 -0.211 2.195
C7 -0.412 -0.303 0.561 2.254 -0.624 3.447
O8 -0.155 0.603 -0.053 2.364 0.747 3.119
C9 -0.158 0.175 -2.338 -0.925 0.915 -0.888
C10 -0.067 -0.500 -0.311 -1.745 0.379 -2.045
C11 0.710 -0.510 0.068 -3.205 0.708 -2.153
C12 0.128 0.236 -0.251 -2.797 -0.690 -1.760
H13 0.090 0.168 0.159 0.583 1.020 1.339
H14 -0.002 -0.338 -0.262 2.118 -1.227 -0.708
H15 -1.973 -0.126 -0.062 3.984 -0.226 2.115
H16 -0.491 -0.301 0.047 1.249 -0.984 3.435
H17 0.257 -0.156 0.148 2.871 -0.951 4.262
H18 -0.503 0.219 1.145 -1.532 0.952 -0.025
H19 -0.223 -0.338 0.337 -0.570 1.937 -1.140
H20 -0.178 -0.023 0.376 -1.199 0.274 -2.985
H21 -0.120 -0.109 -0.747 -3.640 0.884 -3.105
H22 -0.504 0.702 1.112 -3.601 1.344 -1.424
H23 0.224 0.135 0.267 -2.972 -1.458 -2.511
H24 0.038 0.171 -0.311 -2.936 -1.012 -0.728